**Tautomeric equilibria (calculated, isolated molecules, 298.15 K, from a machine-learned potential, ±0.6 kcal/mol)**

{"tautomer_a": "CCc1[nH]ncc1C#N", "tautomer_b": "CCc1n[nH]cc1C#N", "delta_h_a_to_b_kcal_per_mol": -0.1, "delta_g_a_to_b_kcal_per_mol": 0.0}
{"tautomer_a": "COC(C)=NCC(C)=O", "tautomer_b": "C=C(O)CN=C(C)OC", "delta_h_a_to_b_kcal_per_mol": 9.9, "delta_g_a_to_b_kcal_per_mol": 10.5}
{"tautomer_a": "COC(C)=NCC(C)=O", "tautomer_b": "COC(C)=NC=C(C)O", "delta_h_a_to_b_kcal_per_mol": 1.6, "delta_g_a_to_b_kcal_per_mol": 2.2}
{"tautomer_a": "COOC(=O)CC(C)(C)C", "tautomer_b": "COOC(O)=CC(C)(C)C", "delta_h_a_to_b_kcal_per_mol": 25.2, "delta_g_a_to_b_kcal_per_mol": 25.3}
{"tautomer_a": "CSCOC(=O)C(N)Cc1ccccc1", "tautomer_b": "CSCOC(O)C(=N)Cc1ccccc1", "delta_h_a_to_b_kcal_per_mol": 16.4, "delta_g_a_to_b_kcal_per_mol": 16.7}
{"tautomer_a": "CSCOC(=O)C(N)Cc1ccccc1", "tautomer_b": "CSCOC(O)=C(N)Cc1ccccc1", "delta_h_a_to_b_kcal_per_mol": 22.4, "delta_g_a_to_b_kcal_per_mol": 22.4}
{"tautomer_a": "CSCOC(=O)C(N)Cc1ccccc1", "tautomer_b": "CSCOC(O)C(N)=Cc1ccccc1", "delta_h_a_to_b_kcal_per_mol": 18.5, "delta_g_a_to_b_kcal_per_mol": 19.1}
{"tautomer_a": "O=C1NC(=O)C(c2ccc(F)cc2)C1CF", "tautomer_b": "O=C1N=C(O)C(CF)C1c1ccc(F)cc1", "delta_h_a_to_b_kcal_per_mol": 16.7, "delta_g_a_to_b_kcal_per_mol": 16.7}
{"tautomer_a": "O=C1NC(=O)C(c2ccc(F)cc2)C1CF", "tautomer_b": "OC1=NC(O)=C(CF)C1c1ccc(F)cc1", "delta_h_a_to_b_kcal_per_mol": 30.6, "delta_g_a_to_b_kcal_per_mol": 30.1}
{"tautomer_a": "O=C1NC(=O)C(c2ccc(F)cc2)C1CF", "tautomer_b": "OC1=NC(O)=C(c2ccc(F)cc2)C1CF", "delta_h_a_to_b_kcal_per_mol": 28.4, "delta_g_a_to_b_kcal_per_mol": 28.4}
{"tautomer_a": "O=C1NC(=O)C(c2ccc(F)cc2)C1CF", "tautomer_b": "Oc1[nH]c(O)c(-c2ccc(F)cc2)c1CF", "delta_h_a_to_b_kcal_per_mol": 30.4, "delta_g_a_to_b_kcal_per_mol": 29.2}
{"tautomer_a": "CN(CO)C(=O)CC(F)(F)F", "tautomer_b": "CN(CO)C(O)=CC(F)(F)F", "delta_h_a_to_b_kcal_per_mol": 18.8, "delta_g_a_to_b_kcal_per_mol": 18.7}
{"tautomer_a": "Nc1ccc(C(NOC(F)(F)F)C(=O)O)cc1", "tautomer_b": "Nc1ccc(C(NOC(F)(F)F)=C(O)O)cc1", "delta_h_a_to_b_kcal_per_mol": 20.5, "delta_g_a_to_b_kcal_per_mol": 20.4}
{"tautomer_a": "O=C(O)C1CCN(C(=O)O)C(=O)C1", "tautomer_b": "O=C(O)N1CCC(=C(O)O)CC1=O", "delta_h_a_to_b_kcal_per_mol": 23.9, "delta_g_a_to_b_kcal_per_mol": 23.3}
{"tautomer_a": "O=C(O)C1CCN(C(=O)O)C(=O)C1", "tautomer_b": "O=C(O)C1C=C(O)N(C(=O)O)CC1", "delta_h_a_to_b_kcal_per_mol": 18.7, "delta_g_a_to_b_kcal_per_mol": 18.5}
{"tautomer_a": "O=C(O)C1CCN(C(=O)O)C(=O)C1", "tautomer_b": "O=C(O)N1CCC(=C(O)O)C=C1O", "delta_h_a_to_b_kcal_per_mol": 39.5, "delta_g_a_to_b_kcal_per_mol": 38.7}
{"tautomer_a": "COCc1cc(NC(C)=O)no1", "tautomer_b": "COCc1cc(=NC(C)=O)[nH]o1", "delta_h_a_to_b_kcal_per_mol": 15.3, "delta_g_a_to_b_kcal_per_mol": 15.3}
{"tautomer_a": "COCc1cc(NC(C)=O)no1", "tautomer_b": "COCc1cc(N=C(C)O)no1", "delta_h_a_to_b_kcal_per_mol": 6.0, "delta_g_a_to_b_kcal_per_mol": 6.8}
{"tautomer_a": "COCc1cc(NC(C)=O)no1", "tautomer_b": "C=C(O)Nc1cc(COC)on1", "delta_h_a_to_b_kcal_per_mol": 23.0, "delta_g_a_to_b_kcal_per_mol": 23.5}
{"tautomer_a": "COCc1cc(NC(C)=O)no1", "tautomer_b": "C=C(O)N=c1cc(COC)o[nH]1", "delta_h_a_to_b_kcal_per_mol": 39.4, "delta_g_a_to_b_kcal_per_mol": 40.4}
{"tautomer_a": "C#CCNC(=O)C(C[N+](=O)[O-])C(C)C", "tautomer_b": "C#CCNC(=O)C(C=[N+]([O-])O)C(C)C", "delta_h_a_to_b_kcal_per_mol": 10.2, "delta_g_a_to_b_kcal_per_mol": 10.7}
{"tautomer_a": "C#CCNC(=O)C(C[N+](=O)[O-])C(C)C", "tautomer_b": "C#CCNC(O)=C(C=[N+]([O-])O)C(C)C", "delta_h_a_to_b_kcal_per_mol": 25.9, "delta_g_a_to_b_kcal_per_mol": 27.0}
{"tautomer_a": "C#CCNC(=O)C(C[N+](=O)[O-])C(C)C", "tautomer_b": "C#CCNC(O)=C(C[N+](=O)[O-])C(C)C", "delta_h_a_to_b_kcal_per_mol": 23.5, "delta_g_a_to_b_kcal_per_mol": 23.9}
{"tautomer_a": "C#CCNC(=O)C(C[N+](=O)[O-])C(C)C", "tautomer_b": "C#CCN=C(O)C(C[N+](=O)[O-])C(C)C", "delta_h_a_to_b_kcal_per_mol": 13.6, "delta_g_a_to_b_kcal_per_mol": 14.3}
{"tautomer_a": "CC(=O)c1ncc(C(=O)O)cn1", "tautomer_b": "C=C(O)c1ncc(C(=O)O)cn1", "delta_h_a_to_b_kcal_per_mol": 2.9, "delta_g_a_to_b_kcal_per_mol": 3.9}
{"tautomer_a": "O=C(O)c1cc(Cc2ccccc2)n[nH]1", "tautomer_b": "OC(O)=C1C=C(Cc2ccccc2)N=N1", "delta_h_a_to_b_kcal_per_mol": 31.6, "delta_g_a_to_b_kcal_per_mol": 31.7}
{"tautomer_a": "O=C(O)c1cc(Cc2ccccc2)n[nH]1", "tautomer_b": "O=C(O)C1C=C(Cc2ccccc2)N=N1", "delta_h_a_to_b_kcal_per_mol": 31.2, "delta_g_a_to_b_kcal_per_mol": 30.9}
{"tautomer_a": "O=C(O)c1cc(Cc2ccccc2)n[nH]1", "tautomer_b": "O=C(O)c1cc(Cc2ccccc2)[nH]n1", "delta_h_a_to_b_kcal_per_mol": 0.5, "delta_g_a_to_b_kcal_per_mol": 0.6}